**Reaction thermochemistry, computed (gas phase, 298.15 K, ±1 kcal/mol)**

reaction: type | heat of reaction (kcal/mol)
- Clc1ccc(C2OC2c2ccc(Cl)cc2)cc1 + water, O → OC(c1ccc(Cl)cc1)C(O)c1ccc(Cl)cc1: opening of the epoxide with water | -20.6
- Clc1ccc(C2OC2c2ccc(Cl)cc2)cc1 + chlorine, ClCl → Clc1ccc(C2OC2c2ccc(Cl)cc2Cl)cc1 + hydrogen chloride, Cl: chlorination of the aromatic ring | -28.5
- Clc1ccc(C2OC2c2ccc(Cl)cc2)cc1 + nitric acid, O[N+](=O)[O-] → O=[N+]([O-])c1cc(Cl)ccc1C1OC1c1ccc(Cl)cc1 + water, O: nitration of the aromatic ring with nitric acid | -26.6
- Clc1ccc(C2OC2c2ccc(Cl)cc2)cc1 + chlorine, ClCl → Clc1ccc(C2OC2(Cl)c2ccc(Cl)cc2)cc1 + hydrogen chloride, Cl: chlorination of a saturated carbon | -29.3